Geometry and vibrations of COC(=O)[C@H]1C[C@H](N(C)C)C(=O)O1, C8H13NO4 (calculated, gas phase, Å, at the energy minimum)

26
COC(=O)[C@H]1C[C@H](N(C)C)C(=O)O1
C -3.6400 -2.4639 0.6375
O -3.0022 -1.2190 0.9593
C -2.1707 -0.7642 0.0168
O -1.9563 -1.3109 -1.0319
C -1.4706 0.4985 0.4821
C -0.0873 0.1518 1.0423
C 0.7782 0.1624 -0.2135
N 2.1754 0.4584 0.0158
C 2.4395 1.8530 0.3413
C 3.0200 0.0247 -1.0904
C 0.0275 1.1401 -1.1247
O 0.4306 1.7056 -2.0960
O -1.2300 1.3444 -0.6392
H -2.8934 -3.2359 0.4727
H -4.2601 -2.7018 1.4930
H -4.2430 -2.3515 -0.2589
H -2.1030 1.0362 1.1814
H -0.0687 -0.8017 1.5633
H 0.2315 0.9299 1.7326
H 0.7153 -0.8109 -0.7037
H 1.8125 2.1766 1.1702
H 2.2716 2.5255 -0.5078
H 3.4770 1.9441 0.6570
H 2.8526 -1.0346 -1.2796
H 4.0624 0.1601 -0.8061
H 2.8311 0.5832 -2.0132

Vibrational wavenumbers, cm⁻¹: 35, 57, 66, 98, 129, 152, 183, 216, 233, 241, 247, 321, 342, 363, 390, 396, 469, 519, 594, 666, 708, 770, 797, 814, 881, 911, 979, 996, 1045, 1056, 1071, 1100, 1123, 1127, 1164, 1186, 1189, 1196, 1216, 1230, 1252, 1290, 1315, 1326, 1348, 1402, 1412, 1445, 1474, 1482, 1489, 1497, 1498, 1506, 1508, 1519, 1532, 1811, 1851, 2996, 3004, 3067, 3069, 3084, 3085, 3091, 3121, 3125, 3135, 3145, 3154, 3187
Zero-point energy: 135.1 kcal/mol
Entropy at 298.15 K (vibrations below 60 cm^-1 counted as 60): 480.9 J/(mol K)
Rotational constants (GHz): 1.724, 0.453, 0.434